Computed geometry and vibrations of CC(C)[C@@]1([C@@H](C)O)C[C@@H](N)OC[C@H]1OC[C@@H](O)[P@](C)CO, C14H30NO5P (isolated molecules, Å, at the energy minimum)

Harmonic vibrations (cm^-1): 30, 41, 56, 72, 77, 105, 118, 134, 151, 163, 176, 181, 200, 203, 208, 218, 225, 233, 249, 256, 267, 277, 289, 318, 328, 331, 337, 346, 364, 371, 384, 410, 420, 454, 461, 486, 496, 513, 527, 542, 554, 560, 627, 646, 684, 693, 733, 772, 822, 833, 872, 875, 894, 911, 916, 922, 927, 936, 967, 975, 994, 1010, 1025, 1043, 1058, 1071, 1078, 1086, 1092, 1102, 1114, 1137, 1142, 1156, 1175, 1196, 1201, 1221, 1228, 1233, 1260, 1276, 1281, 1288, 1293, 1302, 1316, 1331, 1337, 1343, 1353, 1361, 1373, 1380, 1383, 1388, 1397, 1401, 1415, 1422, 1434, 1438, 1458, 1461, 1463, 1471, 1474, 1475, 1496, 1505, 1508, 1516, 1526, 1529, 1541, 1549, 1679, 2987, 2990, 2993, 3012, 3013, 3032, 3038, 3039, 3040, 3045, 3050, 3052, 3068, 3083, 3095, 3106, 3111, 3113, 3123, 3126, 3128, 3129, 3149, 3160, 3207, 3502, 3593, 3659, 3800, 3876
Zero-point energy: 282.0 kcal/mol
Entropy at 298.15 K (vibrations below 60 cm^-1 counted as 60): 673.0 J/(mol K)
Rotational constants (GHz): 0.440, 0.198, 0.180

51
CC(C)[C@@]1([C@@H](C)O)C[C@@H](N)OC[C@H]1OC[C@@H](O)[P@](C)CO C14H30NO5P
H 0.423 4.101 1.312
H -1.842 -1.940 -0.722
O 1.574 0.456 1.717
C -0.833 -1.790 -1.122
H -1.502 -3.894 0.485
H -0.606 -3.984 -1.346
C 2.304 -0.459 0.856
C -0.161 2.879 -2.189
C -1.996 2.806 0.050
H -2.927 4.480 0.403
H -2.393 1.328 1.532
C 1.435 -0.895 -0.315
H 0.557 3.465 -2.763
H -1.224 0.268 -1.766
C 0.322 -2.777 0.959
C 0.365 -0.086 2.212
O 1.628 2.811 0.194
H 0.590 -3.013 -2.232
H -0.083 0.682 2.838
C -1.517 1.745 1.021
H -0.650 -4.405 1.942
H 2.597 -1.316 1.469
H 1.265 -0.011 -0.931
H -2.568 2.316 -0.748
H -0.886 2.220 1.779
H -0.996 2.629 -2.842
C -0.923 -0.684 -2.179
O -2.851 3.629 0.845
O 1.308 -3.637 0.405
H 2.005 -1.615 -0.899
O -0.832 0.740 0.309
H 0.032 -0.555 -2.691
H -1.605 -2.925 1.948
C 0.081 -1.485 0.110
H -1.514 -0.824 1.459
C 0.751 3.912 0.285
H 0.791 -2.479 1.891
H 0.980 -4.003 -0.416
H 0.323 1.972 -1.838
H -1.653 -0.983 -2.933
H 4.073 0.454 1.154
H 0.556 -0.943 2.860
C -0.448 -3.059 -1.897
C -0.568 -0.441 1.056
H 1.323 4.787 -0.024
C -0.939 -3.542 1.345
H 1.336 2.079 0.758
P -0.758 3.911 -0.802
H -1.065 -3.129 -2.792
N 3.481 0.183 0.382
H 3.240 1.023 -0.130